Heats of reaction (computed, isolated molecules, 298.15 K, ±0.03 eV)

reaction: ΔH (eV); Gibbs energy of reaction (eV); log10 K
CC(=O)c1nc(C(=O)O)co1 + ammonia, N = CC(=O)c1nc(C(N)=O)co1 + water, O: -0.226; -0.235; 4.0
CC(=O)c1nc(C(N)=O)c(Cl)o1 + hydrogen chloride, Cl = CC(=O)c1nc(C(N)=O)co1 + chlorine, ClCl: 1.038; 1.019; -17.2
Cc1coc(C(C)O)n1 = CC(=O)c1nc(C)co1 + hydrogen, [H][H]: 0.694; 0.294; -5.0
acetaldehyde, CC=O + Cc1nc(C2CC2)co1 = CC(=O)c1nc(C2CC2)co1 + methane, C: -0.331; -0.228; 3.9
CC(=NO)c1nc(C2CC2)co1 + water, O = CC(=O)c1nc(C2CC2)co1 + hydroxylamine, NO: 0.421; 0.349; -5.9